# Calculated electron affinities of radicals (isolated molecules, 298.15 K, machine-learned potential, ±3 kJ/mol)

{"radical": "COc1cccc(C=CC[O])c1", "anion": "COc1cccc(C=CC[O-])c1", "electron_affinity_kj_per_mol": 224}
{"radical": "COc1cccc(C=C[CH]S(C)(=O)=O)c1", "anion": "COc1cccc(C=C[CH-]S(C)(=O)=O)c1", "electron_affinity_kj_per_mol": 216}
{"radical": "[CH2]S(=O)(=O)CC=Cc1cccc(OC)c1", "anion": "[CH2-]S(=O)(=O)CC=Cc1cccc(OC)c1", "electron_affinity_kj_per_mol": 244}